# Computed vibrations of CS(=O)(=O)[C@@H]1CC[C@H](C(=O)c2ncco2)N[C@@H](CO)S[C@@H]1C#N, C13H17N3O5S2 (isolated molecules, harmonic)

Harmonic vibrations (cm^-1): 30, 36, 51, 52, 58, 82, 102, 118, 135, 143, 159, 172, 178, 180, 192, 209, 222, 235, 256, 276, 317, 334, 352, 358, 372, 393, 404, 432, 449, 480, 504, 522, 531, 554, 584, 619, 629, 642, 657, 690, 732, 760, 778, 797, 813, 842, 869, 889, 892, 918, 930, 958, 959, 972, 976, 998, 1029, 1047, 1063, 1095, 1102, 1116, 1118, 1141, 1147, 1159, 1171, 1193, 1205, 1218, 1236, 1259, 1263, 1286, 1295, 1315, 1332, 1342, 1357, 1359, 1371, 1382, 1388, 1408, 1410, 1422, 1436, 1459, 1461, 1484, 1492, 1506, 1508, 1520, 1579, 1743, 2286, 3001, 3035, 3047, 3052, 3057, 3063, 3065, 3079, 3097, 3106, 3122, 3168, 3180, 3279, 3307, 3536, 3761
Zero-point energy: 810.2 kJ/mol
Entropy at 298.15 K (vibrations below 60 cm^-1 counted as 60): 655.9 J/(mol K)
Rotational constants (GHz): 0.330, 0.160, 0.124